**Bond lengths and angles of FCC[SiH2]c1ccc(Cl)cc1 (computed, isolated molecules, atoms numbered as in the SMILES, hydrogens last)**

| bond | length (Å) |
| --- | --- |
| F1-C2 | 1.392 |
| C2-C3 | 1.507 |
| C3-Si4 | 1.876 |
| Si4-C5 | 1.864 |
| C5:C6 | 1.399 |
| C6:C7 | 1.391 |
| C7:C8 | 1.387 |
| C8-Cl9 | 1.730 |
| C8:C10 | 1.389 |
| C10:C11 | 1.389 |
| C11:C5 | 1.401 |

| angle | value (degrees) |
| --- | --- |
| F1-C2-C3 | 110.3 |
| C2-C3-Si4 | 113.1 |
| C3-Si4-C5 | 111.0 |
| Si4-C5-C6 | 121.2 |
| Si4-C5-C11 | 121.0 |
| C6-C5-C11 | 117.8 |
| C5-C6-C7 | 121.5 |
| C6-C7-C8 | 118.9 |
| C7-C8-Cl9 | 119.4 |
| C7-C8-C10 | 121.2 |
| Cl9-C8-C10 | 119.4 |
| C8-C10-C11 | 119.0 |
| C10-C11-C5 | 121.5 |